One bond to hydrogen stretched or pressed: computed positions (Å) and forces (eV/Å, ±0.009); atoms in the order of the SMILES, hydrogens last

molecule	bond	relaxed length (Å)	length (Å)	force on H, away from its neighbour (eV/Å)	energy above the relaxed shape (eV)
F/C=C(/S)C1CC1	S4–H9	1.34	1.23	3.73	0.18
C=CC(=O)C(=O)C(F)F	C1–H11	1.09	1.40	-4.83	1.06
O=C(CF)SCc1ccc(C(F)(F)F)cc1	C6–H20	1.09	1.19	-2.67	0.16
N#C/C=N\CC1CC1	C5–H10	1.09	0.96	6.22	0.36
O=[N+]([O-])c1ccc(/C=C/C=C\C(F)F)cc1	C15–H24	1.09	1.30	-4.18	0.55
C=CCCOC(=N)CBr	N7–H17	1.01	0.92	4.60	0.17

F/C=C(/S)C1CC1

atom x y z Fx Fy Fz
F1 2.62 -1.24 -0.06 0.02 0.01 0.00
C2 1.42 -1.68 0.36 -0.03 0.01 0.01
C3 0.33 -0.92 0.28 0.05 -0.03 -0.01
S4 -1.19 -1.70 0.74 0.58 -1.92 -3.11
C5 0.36 0.46 -0.26 -0.01 0.00 -0.02
C6 -0.63 1.50 0.19 0.00 0.00 -0.01
C7 -0.72 0.94 -1.19 0.01 0.00 0.00
H8 1.45 -2.69 0.74 0.00 0.00 -0.01
H9 -1.38 -1.06 1.77 -0.60 1.93 3.13
H10 1.36 0.82 -0.47 -0.01 0.00 0.01
H11 -1.39 1.19 0.90 0.00 0.00 0.01
H12 -0.26 2.50 0.32 0.00 0.00 0.01
H13 -1.53 0.26 -1.39 0.00 0.00 0.00
H14 -0.42 1.56 -2.02 0.00 0.00 0.01

C=CC(=O)C(=O)C(F)F

atom x y z Fx Fy Fz
C1 -0.57 1.16 2.37 1.46 -3.20 2.20
C2 -0.46 1.13 1.03 0.13 -0.33 0.31
C3 0.16 -0.03 0.37 0.04 -0.09 -0.02
O4 0.66 -0.98 0.94 0.00 0.00 -0.05
C5 0.21 0.00 -1.16 0.00 0.03 -0.03
O6 0.06 1.01 -1.79 0.00 -0.02 0.03
C7 0.51 -1.35 -1.82 -0.02 0.00 0.00
F8 -0.57 -2.15 -1.60 0.01 0.01 0.00
F9 0.64 -1.19 -3.15 0.00 0.00 0.00
H10 -1.03 1.99 2.87 0.05 -0.12 0.21
H11 -0.08 0.09 3.13 -1.66 3.65 -2.69
H12 -0.82 1.93 0.40 -0.03 0.06 0.03
H13 1.39 -1.84 -1.42 0.01 -0.01 0.01

O=C(CF)SCc1ccc(C(F)(F)F)cc1

atom x y z Fx Fy Fz
O1 -2.11 -1.12 3.46 0.01 -0.02 -0.01
C2 -1.45 -1.96 2.90 -0.03 0.02 0.02
C3 -1.39 -3.37 3.45 -0.03 -0.01 0.03
F4 -0.57 -4.17 2.69 0.01 -0.01 -0.02
S5 -0.50 -1.69 1.45 0.01 0.08 0.01
C6 -0.92 0.07 1.23 0.70 1.12 2.03
C7 -0.20 0.57 0.01 0.05 0.05 0.06
C8 1.07 1.14 0.12 0.01 0.00 -0.05
C9 1.74 1.60 -1.00 -0.01 -0.01 0.01
C10 1.14 1.49 -2.25 0.00 -0.01 0.00
C11 1.88 1.96 -3.47 0.02 0.02 0.00
F12 2.63 3.03 -3.21 -0.01 -0.01 -0.01
F13 1.06 2.28 -4.47 0.00 0.00 -0.01
F14 2.71 1.01 -3.93 0.00 -0.01 0.00
C15 -0.12 0.93 -2.38 0.01 0.00 0.02
C16 -0.79 0.47 -1.25 -0.02 0.00 0.01
H17 -2.40 -3.79 3.44 0.03 0.02 0.00
H18 -1.02 -3.34 4.47 0.00 0.00 -0.01
H19 -2.00 0.14 1.12 0.03 0.05 0.09
H20 -0.59 0.65 2.22 -0.76 -1.29 -2.21
H21 1.53 1.22 1.10 0.00 0.00 0.02
H22 2.72 2.05 -0.91 0.00 0.00 0.00
H23 -0.59 0.85 -3.35 -0.01 0.00 0.00
H24 -1.77 0.03 -1.35 0.00 0.00 0.00

N#C/C=N\CC1CC1

atom x y z Fx Fy Fz
N1 -0.09 -0.58 -3.18 -0.01 -0.01 0.00
C2 0.76 -0.34 -2.44 0.01 0.01 0.01
C3 1.84 -0.03 -1.51 -0.03 -0.02 0.02
N4 1.81 -0.26 -0.26 0.16 0.08 0.01
C5 0.61 -0.85 0.32 3.65 2.07 4.13
C6 -0.09 0.17 1.16 0.09 0.02 0.09
C7 -1.04 1.12 0.49 -0.01 0.01 0.02
C8 -1.57 0.03 1.38 0.03 0.01 -0.02
H9 2.71 0.44 -1.95 0.00 0.00 0.00
H10 0.01 -1.20 -0.34 -3.89 -2.20 -4.32
H11 0.95 -1.68 0.95 0.05 0.04 0.08
H12 0.49 0.57 1.98 -0.02 0.01 0.00
H13 -1.08 2.14 0.85 0.00 -0.02 -0.02
H14 -1.18 1.01 -0.58 -0.01 0.00 -0.02
H15 -2.07 -0.80 0.90 -0.01 -0.01 -0.01
H16 -1.97 0.31 2.34 -0.01 0.00 0.01

O=[N+]([O-])c1ccc(/C=C/C=C\C(F)F)cc1

atom x y z Fx Fy Fz
O1 -4.42 -0.24 -3.16 0.02 0.00 -0.01
N2 -4.53 -0.15 -1.95 -0.06 0.00 0.05
O3 -5.59 -0.11 -1.34 0.04 0.00 -0.02
C4 -3.30 -0.07 -1.16 0.06 0.00 -0.04
C5 -2.07 -0.12 -1.82 0.02 0.00 0.01
C6 -0.91 -0.04 -1.07 -0.11 -0.01 0.02
C7 -0.96 0.07 0.32 0.07 0.03 0.25
C8 0.24 0.15 1.16 0.06 -0.01 -0.02
C9 1.52 0.06 0.74 -0.01 0.00 0.00
C10 2.62 0.16 1.67 -0.02 0.01 0.04
C11 3.93 0.08 1.39 0.02 -0.01 -0.04
C12 4.50 -0.12 0.03 0.00 0.03 0.02
F13 5.27 -1.24 0.02 0.01 -0.02 0.00
F14 5.34 0.92 -0.27 0.00 0.00 -0.01
C15 -2.21 0.12 0.95 -0.21 0.32 3.70
C16 -3.38 0.05 0.22 -0.08 0.02 0.26
H17 -2.05 -0.21 -2.89 0.00 0.00 0.00
H18 0.04 -0.08 -1.59 0.03 0.00 0.00
H19 0.06 0.29 2.22 -0.02 0.00 0.00
H20 1.73 -0.08 -0.31 0.00 0.00 -0.02
H21 2.34 0.30 2.71 0.00 0.00 -0.02
H22 4.67 0.17 2.18 0.00 0.00 0.01
H23 3.78 -0.20 -0.77 0.00 0.00 0.00
H24 -2.27 0.24 2.24 0.19 -0.36 -4.16
H25 -4.35 0.08 0.69 0.02 0.00 -0.02

C=CCCOC(=N)CBr

atom x y z Fx Fy Fz
C1 -1.86 -1.21 1.38 0.00 0.01 0.00
C2 -1.92 0.05 0.94 0.00 -0.01 0.01
C3 -0.83 1.05 1.12 0.01 -0.01 -0.02
C4 -0.31 1.59 -0.20 -0.02 0.02 -0.01
O5 0.12 0.54 -1.08 0.03 -0.04 0.00
C6 1.30 -0.04 -0.80 -0.16 0.13 0.01
N7 2.06 0.36 0.13 -3.76 2.34 -0.27
C8 1.49 -1.17 -1.78 -0.01 0.01 0.02
Br9 3.17 -2.09 -1.58 0.02 0.01 0.02
H10 -2.67 -1.90 1.23 0.01 0.00 0.00
H11 -0.99 -1.57 1.91 -0.01 0.00 0.00
H12 -2.81 0.38 0.40 0.00 0.00 0.00
H13 -0.01 0.62 1.69 0.00 0.00 0.01
H14 -1.21 1.91 1.68 0.00 0.01 0.01
H15 -1.09 2.09 -0.76 0.01 -0.01 0.01
H16 0.52 2.27 -0.03 0.01 0.00 0.00
H17 2.83 -0.15 0.16 3.88 -2.47 0.23
H18 0.70 -1.90 -1.63 0.00 0.01 0.00
H19 1.44 -0.79 -2.79 0.00 0.00 0.01